**Effects of one substituent, calculated (gas phase)**

Length of the C-Si bond:

substituent: molecule; length of the C-Si bond (Å)
difluoromethyl: FC(F)C[SiH2]c1ccco1; 1.879
chloro: ClC[SiH2]c1ccco1; 1.876
methoxycarbonyl: COC(=O)C[SiH2]c1ccco1; 1.884
carbamoyl: NC(=O)C[SiH2]c1ccco1; 1.877
nitro: O=[N+]([O-])C[SiH2]c1ccco1; 1.896

Length of the C=O bond:

substituent: molecule; length of the C=O bond (Å)
fluoro: CN(Cc1ccccc1)C(=O)CF; 1.224
mercapto: CN(Cc1ccccc1)C(=O)CS; 1.224
H: CC(=O)N(C)Cc1ccccc1; 1.223
methoxycarbonyl: COC(=O)CC(=O)N(C)Cc1ccccc1; 1.220
acetoxy: CC(=O)OCC(=O)N(C)Cc1ccccc1; 1.217

hydroxymethyl: CC(=O)NC(=O)NCO; 1.220
H: CC(=O)NC(N)=O; 1.213
carbamoyl: CC(=O)NC(=O)NC(N)=O; 1.217
chloro: CC(=O)NC(=O)NCl; 1.206
2-hydroxyethyl: CC(=O)NC(=O)NCCO; 1.224